Enthalpies of homolysis (calculated, gas phase, 298.15 K, ±0.03 eV)

C#Cc1cccc(NC(=O)CC)c1:

{"bond": "C-C", "radicals_formed": "[C]#C + CCC(=O)Nc1c[c]ccc1", "enthalpy_of_homolysis_ev": 6.053}
{"bond": "C-H", "radicals_formed": "[C]#Cc1cccc(NC(=O)CC)c1 + hydrogen atom, [H]", "enthalpy_of_homolysis_ev": 5.662}
{"bond": "C-H", "radicals_formed": "C#Cc1[c]ccc(NC(=O)CC)c1 + hydrogen atom, [H]", "enthalpy_of_homolysis_ev": 4.974}
{"bond": "C-H", "radicals_formed": "C#Cc1[c]c(NC(=O)CC)ccc1 + hydrogen atom, [H]", "enthalpy_of_homolysis_ev": 4.955}
{"bond": "C-H", "radicals_formed": "C#Cc1cc[c]c(NC(=O)CC)c1 + hydrogen atom, [H]", "enthalpy_of_homolysis_ev": 4.923}
{"bond": "C-H", "radicals_formed": "C#Cc1c[c]cc(NC(=O)CC)c1 + hydrogen atom, [H]", "enthalpy_of_homolysis_ev": 4.894}
{"bond": "C-N", "radicals_formed": "C#Cc1c[c]ccc1 + CCC([NH])=O", "enthalpy_of_homolysis_ev": 4.761}
{"bond": "C-H", "radicals_formed": "C#Cc1cccc(NC(=O)C[CH2])c1 + hydrogen atom, [H]", "enthalpy_of_homolysis_ev": 4.418}
{"bond": "N-H", "radicals_formed": "C#Cc1cccc([N]C(=O)CC)c1 + hydrogen atom, [H]", "enthalpy_of_homolysis_ev": 4.198}
{"bond": "C-H", "radicals_formed": "C#Cc1cccc(NC(=O)[CH]C)c1 + hydrogen atom, [H]", "enthalpy_of_homolysis_ev": 4.030}
{"bond": "C-C", "radicals_formed": "C#Cc1cccc(N[C]=O)c1 + ethyl radical, [CH2]C", "enthalpy_of_homolysis_ev": 3.784}
{"bond": "C-C", "radicals_formed": "C#Cc1cccc(NC([CH2])=O)c1 + methyl radical, [CH3]", "enthalpy_of_homolysis_ev": 3.734}
{"bond": "C-N", "radicals_formed": "C#Cc1cccc([NH])c1 + CC[C]=O", "enthalpy_of_homolysis_ev": 3.623}

C#Cc1cccc(NC(=O)CC2CC2)c1:

{"bond": "C-C", "radicals_formed": "[C]#C + O=C(CC1CC1)Nc1c[c]ccc1", "enthalpy_of_homolysis_ev": 6.055}
{"bond": "C-H", "radicals_formed": "[C]#Cc1cccc(NC(=O)CC2CC2)c1 + hydrogen atom, [H]", "enthalpy_of_homolysis_ev": 5.657}
{"bond": "C-H", "radicals_formed": "C#Cc1[c]ccc(NC(=O)CC2CC2)c1 + hydrogen atom, [H]", "enthalpy_of_homolysis_ev": 4.971}
{"bond": "C-H", "radicals_formed": "C#Cc1[c]c(NC(=O)CC2CC2)ccc1 + hydrogen atom, [H]", "enthalpy_of_homolysis_ev": 4.957}
{"bond": "C-H", "radicals_formed": "C#Cc1cc[c]c(NC(=O)CC2CC2)c1 + hydrogen atom, [H]", "enthalpy_of_homolysis_ev": 4.928}
{"bond": "C-H", "radicals_formed": "C#Cc1c[c]cc(NC(=O)CC2CC2)c1 + hydrogen atom, [H]", "enthalpy_of_homolysis_ev": 4.891}
{"bond": "C-N", "radicals_formed": "C#Cc1c[c]ccc1 + [NH]C(=O)CC1CC1", "enthalpy_of_homolysis_ev": 4.824}
{"bond": "C-H", "radicals_formed": "C#Cc1cccc(NC(=O)CC2[CH]C2)c1 + hydrogen atom, [H]", "enthalpy_of_homolysis_ev": 4.728}
{"bond": "C-H", "radicals_formed": "C#Cc1cccc(NC(=O)C[C]2CC2)c1 + hydrogen atom, [H]", "enthalpy_of_homolysis_ev": 4.608}
{"bond": "N-H", "radicals_formed": "C#Cc1cccc([N]C(=O)CC2CC2)c1 + hydrogen atom, [H]", "enthalpy_of_homolysis_ev": 4.251}
{"bond": "C-C", "radicals_formed": "C#Cc1cccc(NC([CH2])=O)c1 + [CH]1CC1", "enthalpy_of_homolysis_ev": 4.144}
{"bond": "C-H", "radicals_formed": "C#Cc1cccc(NC(=O)[CH]C2CC2)c1 + hydrogen atom, [H]", "enthalpy_of_homolysis_ev": 3.963}
{"bond": "C-C", "radicals_formed": "C#Cc1cccc(N[C]=O)c1 + [CH2]C1CC1", "enthalpy_of_homolysis_ev": 3.714}
{"bond": "C-N", "radicals_formed": "C#Cc1cccc([NH])c1 + O=[C]CC1CC1", "enthalpy_of_homolysis_ev": 3.679}

C#Cc1cccc(NC(=O)CC=C)c1:

{"bond": "C-C", "radicals_formed": "[C]#C + C=CCC(=O)Nc1c[c]ccc1", "enthalpy_of_homolysis_ev": 6.053}
{"bond": "C-H", "radicals_formed": "[C]#Cc1cccc(NC(=O)CC=C)c1 + hydrogen atom, [H]", "enthalpy_of_homolysis_ev": 5.663}
{"bond": "C-H", "radicals_formed": "C#Cc1[c]ccc(NC(=O)CC=C)c1 + hydrogen atom, [H]", "enthalpy_of_homolysis_ev": 4.973}
{"bond": "C-H", "radicals_formed": "C#Cc1[c]c(NC(=O)CC=C)ccc1 + hydrogen atom, [H]", "enthalpy_of_homolysis_ev": 4.961}
{"bond": "C-H", "radicals_formed": "C#Cc1cc[c]c(NC(=O)CC=C)c1 + hydrogen atom, [H]", "enthalpy_of_homolysis_ev": 4.930}
{"bond": "C-H", "radicals_formed": "C#Cc1c[c]cc(NC(=O)CC=C)c1 + hydrogen atom, [H]", "enthalpy_of_homolysis_ev": 4.894}
{"bond": "C-N", "radicals_formed": "C#Cc1c[c]ccc1 + C=CCC([NH])=O", "enthalpy_of_homolysis_ev": 4.857}
{"bond": "C-H", "radicals_formed": "[CH]=CCC(=O)Nc1cccc(C#C)c1 + hydrogen atom, [H]", "enthalpy_of_homolysis_ev": 4.844}
{"bond": "C-H", "radicals_formed": "C#Cc1cccc(NC(=O)C[C]=C)c1 + hydrogen atom, [H]", "enthalpy_of_homolysis_ev": 4.694}
{"bond": "N-H", "radicals_formed": "C#Cc1cccc([N]C(=O)CC=C)c1 + hydrogen atom, [H]", "enthalpy_of_homolysis_ev": 4.251}
{"bond": "C-C", "radicals_formed": "C#Cc1cccc(NC([CH2])=O)c1 + vinyl radical, [CH]=C", "enthalpy_of_homolysis_ev": 4.218}
{"bond": "C-N", "radicals_formed": "C#Cc1cccc([NH])c1 + C=CC[C]=O", "enthalpy_of_homolysis_ev": 3.683}
{"bond": "C-H", "radicals_formed": "C#Cc1cccc(NC(=O)[CH]C=C)c1 + hydrogen atom, [H]", "enthalpy_of_homolysis_ev": 3.569}
{"bond": "C-C", "radicals_formed": "C#Cc1cccc(N[C]=O)c1 + allyl radical, [CH2]C=C", "enthalpy_of_homolysis_ev": 3.194}